Electron affinities of radicals (calculated, isolated molecules, 298.15 K, machine-learned potential, ±2 kJ/mol)

| radical | anion | electron affinity (kJ/mol) |
| --- | --- | --- |
| C[Si](C)(C)c1nccc(CSc2ccoc2N[O])n1 | C[Si](C)(C)c1nccc(CSc2ccoc2N[O-])n1 | 140.9 |
| C=CC(CO)C(=O)N[CH]C(N)=O | C=CC(CO)C(=O)N[CH-]C(N)=O | 169.3 |
| COCOC(=O)N[CH]C(C)=O | COCOC(=O)N[CH-]C(C)=O | 175.6 |
| C[Si](C)(C)c1nccc(CSc2ccoc2[N]O)n1 | C[Si](C)(C)c1nccc(CSc2ccoc2[N-]O)n1 | 182.8 |
| N#CC([NH])C(=O)OCCl | N#CC([NH-])C(=O)OCCl | 213.9 |
| C=C[C](CO)C(=O)NCC(N)=O | C=C[C-](CO)C(=O)NCC(N)=O | 219.1 |
| [CH2]C(=O)Oc1cccc(NC[N+](=O)[O-])c1 | [CH2-]C(=O)Oc1cccc(NC[N+](=O)[O-])c1 | 227.4 |
| N#C[C](N)C(=O)OCCl | N#C[C-](N)C(=O)OCCl | 230.8 |
| [CH2]C(=O)CNC(=O)OCOC | [CH2-]C(=O)CNC(=O)OCOC | 233.8 |
| [CH2]C(=O)OC(CBr)C(=O)NCC=C | C=CCNC(=O)C(CBr)OC([CH2-])=O | 241.9 |
| CC(=O)Oc1cccc([N]C[N+](=O)[O-])c1 | CC(=O)Oc1cccc([N-]C[N+](=O)[O-])c1 | 256.0 |
| CC(C)c1cccc(C(=O)[N]CC2CC2)c1 | CC(C)c1cccc(C(=O)[N-]CC2CC2)c1 | 286.8 |
| COCOC(=O)[N]CC(C)=O | COCOC(=O)[N-]CC(C)=O | 310.4 |
| C=CC[N]C(=O)C(CBr)OC(C)=O | C=CC[N-]C(=O)C(CBr)OC(C)=O | 328.3 |
| C=CC(CO)C(=O)NCC([NH])=O | C=CC(CO)C(=O)NCC([NH-])=O | 349.4 |
| C=CC(CO)C(=O)[N]CC(N)=O | C=CC(CO)C(=O)[N-]CC(N)=O | 362.2 |